Isomers (computed, gas phase, 298.15 K, ±0.9 kJ/mol)

**C13H12**

isomer	relative enthalpy (kJ/mol)
C#C/C=C\C(=C)c1ccc(C)cc1	7.6
C#C/C=C/C(=C)c1ccc(C)cc1	0.0

**C9H10O2S**

isomer	relative enthalpy (kJ/mol)
CCOC(=O)/C=C\c1cccs1	17.5
CCOC(=O)/C=C/c1cccs1	0.0